Proton affinities (calculated, isolated molecules, 298.15 K, ±0.02 eV)

CCc1c[nH]c(S)n1

ion formed: atom; proton affinity (eV)
CCc1c[nH]c(S)[nH+]1: N; 9.941
CCc1c[nH]c([SH2+])n1: S; 7.968

CC(=O)NC1CSCS1

CC(=[OH+])NC1CSCS1: O; 9.280
CC(=O)NC1C[SH+]CS1: S; 8.539

C=CC(=N)CC(C)=O

C=CC(=[NH2+])CC(C)=O: N; 9.945

O=C1OCC1C(F)(F)F

[OH+]=C1OCC1C(F)(F)F: O; 7.817